**Electron affinities of radicals (calculated, gas phase, 298.15 K, ±0.02 eV)**

radical	anion	electron affinity (eV)
[C]#Cc1c[nH]c2cc(Br)ccc12	[C-]#Cc1c[nH]c2cc(Br)ccc12	2.965
C#CC1=C[N]c2cc(Br)ccc21	C#Cc1c[n-]c2cc(Br)ccc12	2.931
[C]#CNC(=O)Nc1ccc(C)cc1	[C-]#CNC(=O)Nc1ccc(C)cc1	3.103
C#C[N]C(=O)Nc1ccc(C)cc1	C#C[N-]C(=O)Nc1ccc(C)cc1	2.943
C#CNC(=O)[N]c1ccc(C)cc1	C#CNC(=O)[N-]c1ccc(C)cc1	2.829